# Reaction energies, calculated (gas phase, 298.15 K, ±2 kJ/mol)

{"reaction": "NC(O)(F)CCO + chlorine (ClCl) = NC(O)(F)C(Cl)CO + hydrogen chloride (Cl)", "type": "chlorination of a saturated carbon", "heat_of_reaction_kj_per_mol": -119, "gibbs_energy_of_reaction_kj_per_mol": -116}
{"reaction": "NC(O)(S)CC(F)(F)F = NC(S)=CC(F)(F)F + water (O)", "type": "loss of water", "heat_of_reaction_kj_per_mol": 48, "gibbs_energy_of_reaction_kj_per_mol": -2}
{"reaction": "NC(O)(S)CC=O + methane (C) = formaldehyde (C=O) + CCC(N)(O)S", "type": "exchange of groups with methane", "heat_of_reaction_kj_per_mol": 42, "gibbs_energy_of_reaction_kj_per_mol": 36}
{"reaction": "NC(O)(S)CF = NC(S)=CF + water (O)", "type": "loss of water", "heat_of_reaction_kj_per_mol": 67, "gibbs_energy_of_reaction_kj_per_mol": 18}